Bond dissociation enthalpy by substituent, computed (gas phase, 298.15 K, from a machine-learned potential, ±0.5 kcal/mol)

{"substituent": "cyclobutyl", "molecule": "COC(=N)CC1CCC1", "product": "COC(=[N])CC1CCC1 + [H]", "bond_dissociation_enthalpy_kcal_per_mol": 97.2}
{"substituent": "H", "molecule": "COC(C)=N", "product": "COC(C)=[N] + [H]", "bond_dissociation_enthalpy_kcal_per_mol": 98.2}
{"substituent": "hydroxymethyl", "molecule": "COC(=N)CCO", "product": "COC(=[N])CCO + [H]", "bond_dissociation_enthalpy_kcal_per_mol": 98.3}
{"substituent": "4-nitrophenyl", "molecule": "COC(=N)Cc1ccc([N+](=O)[O-])cc1", "product": "COC(=[N])Cc1ccc([N+](=O)[O-])cc1 + [H]", "bond_dissociation_enthalpy_kcal_per_mol": 99.1}
{"substituent": "phenyl", "molecule": "COC(=N)Cc1ccccc1", "product": "COC(=[N])Cc1ccccc1 + [H]", "bond_dissociation_enthalpy_kcal_per_mol": 99.4}
{"substituent": "acetoxy", "molecule": "COC(=N)COC(C)=O", "product": "COC(=[N])COC(C)=O + [H]", "bond_dissociation_enthalpy_kcal_per_mol": 100.8}
{"substituent": "methoxy", "molecule": "COCC(=N)OC", "product": "COCC(=[N])OC + [H]", "bond_dissociation_enthalpy_kcal_per_mol": 100.9}
{"substituent": "trifluoromethoxy", "molecule": "COC(=N)COC(F)(F)F", "product": "COC(=[N])COC(F)(F)F + [H]", "bond_dissociation_enthalpy_kcal_per_mol": 102.0}

{"substituent": "cyclopropyl", "molecule": "c1ccc2cc(C3CC3)ccc2c1", "product": "[c]1c(C2CC2)ccc2ccccc12 + [H]", "bond_dissociation_enthalpy_kcal_per_mol": 113.0}
{"substituent": "H", "molecule": "naphthalene (c1ccc2ccccc2c1)", "product": "[c]1cccc2ccccc12 + [H]", "bond_dissociation_enthalpy_kcal_per_mol": 113.0}
{"substituent": "methyl", "molecule": "Cc1ccc2ccccc2c1", "product": "Cc1[c]c2ccccc2cc1 + [H]", "bond_dissociation_enthalpy_kcal_per_mol": 113.1}
{"substituent": "hydroxymethyl", "molecule": "OCc1ccc2ccccc2c1", "product": "OCc1[c]c2ccccc2cc1 + [H]", "bond_dissociation_enthalpy_kcal_per_mol": 113.2}
{"substituent": "vinyl", "molecule": "C=Cc1ccc2ccccc2c1", "product": "C=Cc1[c]c2ccccc2cc1 + [H]", "bond_dissociation_enthalpy_kcal_per_mol": 113.4}
{"substituent": "ethynyl", "molecule": "C#Cc1ccc2ccccc2c1", "product": "C#Cc1[c]c2ccccc2cc1 + [H]", "bond_dissociation_enthalpy_kcal_per_mol": 114.4}
{"substituent": "methylsulfonyl", "molecule": "CS(=O)(=O)c1ccc2ccccc2c1", "product": "CS(=O)(=O)c1[c]c2ccccc2cc1 + [H]", "bond_dissociation_enthalpy_kcal_per_mol": 114.9}
{"substituent": "nitro", "molecule": "O=[N+]([O-])c1ccc2ccccc2c1", "product": "O=[N+]([O-])c1[c]c2ccccc2cc1 + [H]", "bond_dissociation_enthalpy_kcal_per_mol": 115.9}

{"substituent": "formyl", "molecule": "COC(O)(CC=O)P(C)C", "product": "CO[C](CC=O)P(C)C + [OH]", "bond_dissociation_enthalpy_kcal_per_mol": 92.9}
{"substituent": "phenoxy", "molecule": "COC(O)(COc1ccccc1)P(C)C", "product": "CO[C](COc1ccccc1)P(C)C + [OH]", "bond_dissociation_enthalpy_kcal_per_mol": 93.4}
{"substituent": "cyclopropyl", "molecule": "COC(O)(CC1CC1)P(C)C", "product": "CO[C](CC1CC1)P(C)C + [OH]", "bond_dissociation_enthalpy_kcal_per_mol": 94.2}
{"substituent": "H", "molecule": "COC(C)(O)P(C)C", "product": "CO[C](C)P(C)C + [OH]", "bond_dissociation_enthalpy_kcal_per_mol": 94.4}
{"substituent": "hydroxy", "molecule": "COC(O)(CO)P(C)C", "product": "CO[C](CO)P(C)C + [OH]", "bond_dissociation_enthalpy_kcal_per_mol": 94.5}
{"substituent": "ethynyl", "molecule": "C#CCC(O)(OC)P(C)C", "product": "C#CC[C](OC)P(C)C + [OH]", "bond_dissociation_enthalpy_kcal_per_mol": 94.6}
{"substituent": "2-oxopropyl", "molecule": "COC(O)(CCC(C)=O)P(C)C", "product": "CO[C](CCC(C)=O)P(C)C + [OH]", "bond_dissociation_enthalpy_kcal_per_mol": 95.9}